A distorted molecule: calculated positions (Å) and forces (eV/Å, ±0.009); atoms in the order of the SMILES, hydrogens last

## COc1ccc([C@H]2N[C@@H]2C2CC2)cc1

Energy above the relaxed shape: 8.073 eV

atom x y z Fx Fy Fz
C1 0.153 5.107 -1.031 7.051 0.056 0.584
O2 0.855 4.231 -0.035 1.563 9.842 -2.190
C3 0.627 3.052 0.114 -7.999 -5.519 -5.646
C4 1.193 2.272 0.934 1.978 -6.015 4.752
C5 0.665 0.810 1.138 4.113 7.628 -0.201
C6 -0.252 0.359 0.364 -3.064 0.283 -1.956
C7 -0.550 -0.954 0.659 -2.900 -8.442 -3.758
N8 -1.902 -1.713 -0.060 1.940 1.656 0.297
C9 -0.525 -2.001 -0.668 -3.454 -5.213 11.435
C10 -0.119 -3.649 -0.360 2.072 12.730 -2.354
C11 -0.087 -4.045 0.877 2.286 -4.680 9.549
C12 1.279 -3.792 0.178 0.978 1.356 -0.062
C13 -0.957 1.098 -0.670 1.773 0.886 2.085
C14 -0.610 2.404 -0.806 1.336 0.787 0.782
H15 0.716 6.065 -1.137 -0.729 -0.503 1.438
H16 -0.788 5.132 -0.835 -5.788 0.662 1.646
H17 0.283 4.828 -2.016 0.264 -1.903 -1.998
H18 2.003 2.650 1.584 -0.527 -0.378 -0.413
H19 1.290 0.246 1.715 0.956 -1.557 1.795
H20 -0.273 -1.564 1.526 0.051 1.036 -0.148
H21 -2.351 -2.447 0.575 1.750 1.014 -1.037
H22 -0.327 -1.664 -1.525 1.273 2.792 -6.735
H23 -0.375 -4.165 -1.097 -2.254 -4.549 -5.895
H24 0.003 -3.484 1.871 -1.228 -0.543 -1.795
H25 -0.246 -5.161 1.023 -0.053 1.574 0.286
H26 1.960 -2.832 0.499 -2.151 -2.608 -0.966
H27 1.751 -4.619 -0.320 0.606 -0.139 0.505
H28 -1.768 0.596 -1.117 -0.757 -0.214 -0.765
H29 -1.213 2.979 -1.544 0.911 -0.043 0.767